**Bond dissociation enthalpy by substituent (computed, gas phase, 298.15 K, ±2 kJ/mol)**

| substituent | molecule | product | bond dissociation enthalpy (kJ/mol) |
| --- | --- | --- | --- |
| hydroxymethyl | CC(CCO)CS(C)(=O)=O | C[C](CCO)CS(C)(=O)=O + [H] | 388 |
| tert-butyl | CC(CC(C)(C)C)CS(C)(=O)=O | C[C](CC(C)(C)C)CS(C)(=O)=O + [H] | 389 |
| H | CC(C)CS(C)(=O)=O | C[C](C)CS(C)(=O)=O + [H] | 395 |
| chloro | CC(CCl)CS(C)(=O)=O | C[C](CCl)CS(C)(=O)=O + [H] | 396 |
| methylthio | CSCC(C)CS(C)(=O)=O | CSC[C](C)CS(C)(=O)=O + [H] | 396 |
| phenyl | CC(Cc1ccccc1)CS(C)(=O)=O | C[C](Cc1ccccc1)CS(C)(=O)=O + [H] | 397 |
| formyl | CC(CC=O)CS(C)(=O)=O | C[C](CC=O)CS(C)(=O)=O + [H] | 400 |
| methoxy | COCC(C)CS(C)(=O)=O | COC[C](C)CS(C)(=O)=O + [H] | 400 |